## Enthalpies of homolysis, computed (isolated molecules, 298.15 K, from a machine-learned potential, ±0.5 kcal/mol)

### CC(C)c1cnccc1C1CC1

bond: radicals formed, enthalpy of homolysis (kcal/mol)
C-C: [CH3] + C[CH]c1cnccc1C1CC1, 75.9
C-H: C[C](C)c1cnccc1C1CC1 + [H], 90.0
C-H: CC(C)c1cnccc1[C]1CC1 + [H], 97.2
C-C: C[CH]C + [c]1cnccc1C1CC1, 98.7
C-H: [CH2]C(C)c1cnccc1C1CC1 + [H], 101.1
C-H: CC(C)c1[c]nccc1C1CC1 + [H], 105.8
C-H: CC(C)c1cn[c]cc1C1CC1 + [H], 107.3
C-H: CC(C)c1cnccc1C1[CH]C1 + [H], 108.9
C-C: CC(C)c1[c]ccnc1 + [CH]1CC1, 110.0
C-H: CC(C)c1cnc[c]c1C1CC1 + [H], 111.8

### CC(C)(C)CCc1cccc(Br)c1

C-C: [CH2]C(C)(C)C + [CH2]c1cccc(Br)c1, 77.5
C-Br: CC(C)(C)CCc1c[c]ccc1 + [Br], 82.2
C-C: [CH3] + C[C](C)CCc1cccc(Br)c1, 86.2
C-C: C[C](C)C + [CH2]Cc1cccc(Br)c1, 86.7
C-H: CC(C)(C)C[CH]c1cccc(Br)c1 + [H], 87.1
C-H: CC(C)(C)[CH]Cc1cccc(Br)c1 + [H], 99.6
C-H: [CH2]C(C)(C)CCc1cccc(Br)c1 + [H], 102.6
C-C: [CH2]CC(C)(C)C + Brc1c[c]ccc1, 102.8
C-H: CC(C)(C)CCc1c[c]cc(Br)c1 + [H], 112.6
C-H: CC(C)(C)CCc1[c]ccc(Br)c1 + [H], 113.2
C-H: CC(C)(C)CCc1[c]c(Br)ccc1 + [H], 113.8
C-H: CC(C)(C)CCc1cc[c]c(Br)c1 + [H], 114.3

### C=CC(SC#N)[N+](=O)[O-]

C-N: C=C[CH]SC#N + O=[N+][O-], 38.3
C-S: C=C[CH][N+](=O)[O-] + N#C[S], 48.3
C-H: C=C[C](SC#N)[N+](=O)[O-] + [H], 82.2
C-C: [CH]=C + N#CS[CH][N+](=O)[O-], 92.6
C-S: C=CC([S])[N+](=O)[O-] + [C]#N, 98.6
C-H: C=[C]C(SC#N)[N+](=O)[O-] + [H], 110.4
C-H: [CH]=CC(SC#N)[N+](=O)[O-] + [H], 112.5

### COC(=O)c1cccc(Cl)c1

C-O: [CH3] + [O]C(=O)c1cccc(Cl)c1, 88.3
C-Cl: COC(=O)c1c[c]ccc1 + [Cl], 96.7
C-H: [CH2]OC(=O)c1cccc(Cl)c1 + [H], 99.4
C-O: C[O] + O=[C]c1cccc(Cl)c1, 101.0
C-C: CO[C]=O + Clc1c[c]ccc1, 107.4
C-H: COC(=O)c1c[c]cc(Cl)c1 + [H], 113.2
C-H: COC(=O)c1[c]ccc(Cl)c1 + [H], 114.5
C-H: COC(=O)c1cc[c]c(Cl)c1 + [H], 114.6
C-H: COC(=O)c1[c]c(Cl)ccc1 + [H], 115.5

### CC(C)CNS(=O)(=O)c1cccc(O)c1

N-S: CC(C)C[NH] + O=[S](=O)c1cccc(O)c1, 74.5
C-C: C[CH]C + [CH2]NS(=O)(=O)c1cccc(O)c1, 84.4
C-S: CC(C)CN[S](=O)=O + Oc1c[c]ccc1, 84.7
C-C: [CH3] + C[CH]CNS(=O)(=O)c1cccc(O)c1, 89.2
O-H: CC(C)CNS(=O)(=O)c1cccc([O])c1 + [H], 89.6
C-N: [CH2]C(C)C + [NH]S(=O)(=O)c1cccc(O)c1, 92.9
C-H: CC(C)[CH]NS(=O)(=O)c1cccc(O)c1 + [H], 95.3
C-H: C[C](C)CNS(=O)(=O)c1cccc(O)c1 + [H], 97.3
C-H: [CH2]C(C)CNS(=O)(=O)c1cccc(O)c1 + [H], 101.6
N-H: CC(C)C[N]S(=O)(=O)c1cccc(O)c1 + [H], 102.8
C-O: CC(C)CNS(=O)(=O)c1c[c]ccc1 + [OH], 112.0
C-H: CC(C)CNS(=O)(=O)c1c[c]cc(O)c1 + [H], 113.1
C-H: CC(C)CNS(=O)(=O)c1cc[c]c(O)c1 + [H], 114.2
C-H: CC(C)CNS(=O)(=O)c1[c]c(O)ccc1 + [H], 115.0
C-H: CC(C)CNS(=O)(=O)c1[c]ccc(O)c1 + [H], 115.3

### BrC1NC1C1CO1

C-Br: [Br] + [CH]1NC1C1CO1, 75.1
N-H: BrC1[N]C1C1CO1 + [H], 97.1
C-H: BrC1N[C]1C1CO1 + [H], 101.8
C-H: BrC1NC1[C]1CO1 + [H], 102.9
C-H: Br[C]1NC1C1CO1 + [H], 103.0
C-C: BrC1[CH]N1 + [CH]1CO1, 103.4
C-H: BrC1NC1C1[CH]O1 + [H], 104.7

### O=CCCC(=O)[SiH3]

C-Si: O=[C]CCC=O + [SiH3], 71.4
C-C: [CH2]CC=O + O=[C][SiH3], 75.9
C-C: [CH2]C=O + [CH2]C(=O)[SiH3], 76.9
C-C: [CH]=O + [CH2]CC(=O)[SiH3], 84.6
Si-H: O=CCCC(=O)[SiH2] + [H], 89.1
C-H: O=[C]CCC(=O)[SiH3] + [H], 90.4
C-H: O=CC[CH]C(=O)[SiH3] + [H], 91.9
C-H: O=C[CH]CC(=O)[SiH3] + [H], 92.3